Calculated positions (Å), relaxed molecules. Atoms in the order of the SMILES, hydrogens last

{"atoms": ["C", "C", "C", "C", "C", "C", "C", "C", "C", "H", "H", "H", "H", "H", "H", "H", "H", "H", "H", "H", "H", "H", "H"],
 "positions": [[-2.11, -2.38, 0.7], [-1.9, -1.36, 0.09], [-1.63, -0.13, -0.65], [-0.45, -0.32, -1.62], [0.86, -0.51, -0.88], [1.15, 0.66, 0.07], [2.47, 0.45, 0.81], [-0.01, 0.84, 1.04], [-1.33, 1.04, 0.31], [-2.3, -3.27, 1.24], [-2.52, 0.11, -1.23], [-0.65, -1.17, -2.28], [-0.39, 0.58, -2.25], [1.68, -0.61, -1.6], [0.82, -1.43, -0.3], [1.23, 1.57, -0.54], [2.68, 1.29, 1.46], [3.3, 0.34, 0.11], [2.42, -0.45, 1.42], [-0.08, -0.04, 1.68], [0.18, 1.69, 1.69], [-2.15, 1.15, 1.02], [-1.29, 1.96, -0.29]]}

SMILES: C#C[C@@H]1CC[C@H](C)CC1

---

{"atoms": ["C", "C", "C", "C", "C", "C", "C", "C", "C", "C", "F", "C", "C", "N", "O", "H", "H", "H", "H", "H", "H", "H", "H", "H", "H", "H", "H", "H", "H", "H", "H"],
 "positions": [[2.18, 1.9, -0.84], [0.7, 1.52, -0.93], [0.05, 2.32, -2.05], [0.01, 1.86, 0.4], [0.59, 0.02, -1.19], [1.0, -0.96, -0.12], [-0.13, -1.35, 0.81], [0.11, -1.49, 2.18], [-0.89, -1.88, 3.05], [-2.16, -2.11, 2.54], [-3.14, -2.47, 3.38], [-2.44, -1.98, 1.19], [-1.41, -1.6, 0.33], [0.17, -0.33, -2.34], [0.13, -1.74, -2.48], [2.69, 1.67, -1.78], [2.69, 1.37, -0.04], [2.27, 2.97, -0.65], [0.53, 2.13, -3.0], [0.13, 3.39, -1.81], [-1.01, 2.07, -2.15], [0.47, 1.34, 1.24], [0.1, 2.93, 0.58], [-1.05, 1.6, 0.37], [1.8, -0.52, 0.48], [1.4, -1.85, -0.6], [1.11, -1.3, 2.56], [-0.72, -1.98, 4.11], [-3.44, -2.18, 0.83], [-1.62, -1.5, -0.72], [-0.15, -1.84, -3.39]]}

SMILES: CC(C)(C)/C(Cc1ccc(F)cc1)=N/O